Calculated reaction energies (isolated molecules, 298.15 K, machine-learned potential, ±0.03 eV)

reaction: ΔH (eV) | ΔG (eV)
C=Cc1ccnc(C(C)=O)n1 + hydrogen, [H][H] = CCc1ccnc(C(C)=O)n1: -1.241 | -0.880
C=Cc1ccnc(C(C)=O)n1 + water, O = CC(=O)c1nccc(C(C)O)n1: -0.490 | 0.001